## Acidities, calculated (gas phase, 298.15 K, machine-learned potential, ±0.6 kcal/mol)

### C#CC1C=CCCC1[SiH3]

| ion formed | atom | deprotonation enthalpy (kcal/mol) |
| --- | --- | --- |
| [C-]#CC1C=CCCC1[SiH3] | C | 373.7 |

### CCC1CCCC(c2ccccc2)N1

| ion formed | atom | deprotonation enthalpy (kcal/mol) |
| --- | --- | --- |
| CCC1CCCC(c2ccccc2)[N-]1 | N | 380.1 |

### CN(C)c1cccc(C(=O)NCN)c1

| ion formed | atom | deprotonation enthalpy (kcal/mol) |
| --- | --- | --- |
| CN(C)c1cccc(C(=O)[N-]CN)c1 | N | 351.9 |
| CN(C)c1cccc(C(=O)NC[NH-])c1 | N | 382.8 |

### C#CCNC(=O)NCC

| ion formed | atom | deprotonation enthalpy (kcal/mol) |
| --- | --- | --- |
| C#CC[N-]C(=O)NCC | N | 355.2 |
| C#CCNC(=O)[N-]CC | N | 357.0 |
| [C-]#CCNC(=O)NCC | C | 365.0 |

### CC(C)(C)C1CCN(C(N)=O)C(=O)C1

| ion formed | atom | deprotonation enthalpy (kcal/mol) |
| --- | --- | --- |
| CC(C)(C)C1[CH-]C(=O)N(C(N)=O)CC1 | C | 355.9 |
| CC(C)(C)C1CCN(C([NH-])=O)C(=O)C1 | N | 360.8 |

### C#CCOC(=O)C(O)C(=O)O

| ion formed | atom | deprotonation enthalpy (kcal/mol) |
| --- | --- | --- |
| C#CCOC(=O)C(O)C(=O)[O-] | O | 325.7 |
| C#CCOC(=O)[C-](O)C(=O)O | C | 332.7 |
| [C-]#CCOC(=O)C(O)C(=O)O | C | 363.5 |